Calculated tautomeric equilibria (gas phase, 298.15 K, ±0.5 kcal/mol)

tautomer A	tautomer B	ΔH (A to B) (kcal/mol)	ΔG (A to B) (kcal/mol)	B at equilibrium (%)
C=CC(O)C(=O)OCCc1ccccc1	C=CC(O)=C(O)OCCc1ccccc1	20.5	20.9	<1
C=CC(O)C(=O)OCCc1ccccc1	C=CC(=O)C(O)OCCc1ccccc1	12.0	12.4	<1
N#CC(O)CC(=O)CBr	N#CC(O)CC(O)=CBr	8.7	8.6	<1
N#CC(O)CC(=O)CBr	N#CC(O)C=C(O)CBr	10.6	10.4	<1